Calculated positions (Å), relaxed molecules. Atoms in the order of the SMILES, hydrogens last

# CC(=O)CC(=O)CC(=O)CCl

Double bonds: C2=O3, C5=O6, C8=O9

Angles: C1–C2–O3 122°, C1–C2–C4 115°, O3–C2–C4 122°, C2–C4–C5 117°, C4–C5–O6 120°, C4–C5–C7 120°, O6–C5–C7 120°, C5–C7–C8 115°, C7–C8–O9 122°, C7–C8–C10 118°, O9–C8–C10 120°, C8–C10–Cl11 112°

20
CC(=O)CC(=O)CC(=O)CCl
C -2.878 0.875 0.084
C -1.403 0.591 0.036
O -0.753 0.728 -0.978
C -0.792 0.095 1.331
C 0.689 0.349 1.529
O 1.088 0.753 2.596
C 1.661 0.115 0.390
C 1.324 -1.064 -0.489
O 0.729 -2.032 -0.071
C 1.744 -1.009 -1.941
Cl 3.430 -0.458 -2.114
H -3.253 1.060 -0.917
H -3.406 0.039 0.541
H -3.055 1.749 0.711
H -1.320 0.503 2.191
H -0.938 -0.990 1.333
H 1.709 1.019 -0.216
H 2.651 -0.034 0.825
H 1.658 -1.995 -2.381
H 1.109 -0.295 -2.461

# O=C(O)C[C@H]1C(=O)OC[C@@H]1Cc1ccccc1

Double bonds: O1=C2, C6=O7
Aromatic bonds: C12:C13, C12:C17, C13:C14, C14:C15, C15:C16, C16:C17

Angles: O1–C2–O3 123°, O1–C2–C4 126°, O3–C2–C4 112°, C2–C4–C5 113°, C4–C5–C6 112°, C4–C5–C10 118°, C6–C5–C10 102°, C5–C6–O7 128°, C5–C6–O8 110°, O7–C6–O8 123°, C6–O8–C9 110°, O8–C9–C10 106°, C5–C10–C9 101°, C5–C10–C11 116°, C9–C10–C11 113°, C10–C11–C12 111°, C11–C12–C13 121°, C11–C12–C17 120°, C13–C12–C17 119°, C12–C13–C14 121°, C13–C14–C15 120°, C14–C15–C16 120°, C15–C16–C17 120°, C12–C17–C16 121°

31
O=C(O)C[C@H]1C(=O)OC[C@@H]1Cc1ccccc1
O 2.805 -2.032 0.819
C 3.328 -1.212 0.108
O 4.231 -1.538 -0.835
C 3.097 0.271 0.161
C 1.877 0.650 0.972
C 1.947 2.093 1.445
O 2.925 2.722 1.729
O 0.700 2.609 1.508
C -0.262 1.614 1.111
C 0.518 0.600 0.280
C -0.153 -0.767 0.207
C -1.540 -0.669 -0.373
C -2.667 -0.747 0.443
C -3.944 -0.603 -0.089
C -4.110 -0.381 -1.450
C -2.994 -0.307 -2.276
C -1.720 -0.450 -1.741
H 4.354 -2.494 -0.777
H 3.985 0.722 0.612
H 3.041 0.660 -0.857
H 1.843 0.027 1.873
H -1.054 2.117 0.567
H -0.678 1.153 2.010
H 0.629 1.003 -0.732
H -0.196 -1.198 1.209
H 0.458 -1.441 -0.394
H -2.544 -0.925 1.504
H -4.808 -0.669 0.559
H -5.102 -0.270 -1.867
H -3.115 -0.142 -3.338
H -0.855 -0.398 -2.390

# N#CC[C@H]1O[C@H]1CC(=O)O

Double bond: C8=O9
Triple bond: N1#C2

Angles: N1–C2–C3 179°, C2–C3–C4 111°, C3–C4–O5 117°, C3–C4–C6 122°, O5–C4–C6 59°, C4–O5–C6 61°, C4–C6–O5 59°, C4–C6–C7 123°, O5–C6–C7 116°, C6–C7–C8 112°, C7–C8–O9 125°, C7–C8–O10 112°, O9–C8–O10 123°

17
N#CC[C@H]1O[C@H]1CC(=O)O
N -3.032 -2.783 -0.930
C -2.259 -1.931 -0.808
C -1.294 -0.844 -0.634
C -0.971 -0.625 0.821
O 0.016 -1.473 1.408
C 0.306 -0.078 1.266
C 1.424 0.282 0.329
C 1.152 1.564 -0.415
O 0.068 2.063 -0.570
O 2.280 2.086 -0.927
H -0.396 -1.088 -1.198
H -1.714 0.073 -1.047
H -1.835 -0.458 1.454
H 0.300 0.466 2.204
H 2.366 0.375 0.866
H 1.568 -0.507 -0.409
H 2.020 2.879 -1.415

# COC[C@H](CC1CC1)N=O

Double bond: N9=O10

Angles: C1–O2–C3 112°, O2–C3–C4 108°, C3–C4–C5 113°, C3–C4–N9 107°, C5–C4–N9 106°, C4–C5–C6 113°, C5–C6–C7 119°, C5–C6–C8 119°, C7–C6–C8 60°, C6–C7–C8 60°, C6–C8–C7 60°, C4–N9–O10 113°

23
COC[C@H](CC1CC1)N=O
C -0.676 3.512 0.947
O -0.994 2.403 0.139
C 0.038 1.446 0.144
C -0.330 0.359 -0.834
C 0.670 -0.796 -0.842
C 0.621 -1.622 0.416
C -0.471 -2.643 0.563
C 0.950 -3.085 0.335
N -0.276 0.966 -2.195
O -1.197 0.640 -2.902
H 0.217 4.025 0.577
H -1.521 4.192 0.912
H -0.501 3.207 1.984
H 0.169 1.031 1.150
H 0.987 1.902 -0.165
H -1.344 -0.006 -0.656
H 0.436 -1.441 -1.692
H 1.677 -0.404 -1.007
H 0.930 -1.124 1.324
H -1.164 -2.745 -0.260
H -0.899 -2.801 1.540
H 1.201 -3.483 -0.637
H 1.478 -3.534 1.161